Computed enthalpies of isomers of C5H7F3O (gas phase, 298.15 K, from a machine-learned potential, ±0.008 eV)

isomer: enthalpy above the lowest of these (eV)
C/C=C(\O)CC(F)(F)F: 0.000
C/C=C(/O)CC(F)(F)F: 0.040